Geometry and vibrations (calculated, isolated molecules, Å, at the energy minimum)

N[C@H]1C=CCC[C@H]1c1ccc([N+](=O)[O-])cc1, C12H14N2O2:

30
N[C@H]1C=CCC[C@H]1c1ccc([N+](=O)[O-])cc1
C -0.643 -0.096 -1.948
C -0.471 1.550 2.666
H 1.359 -1.832 0.647
H 0.630 1.403 -1.114
N -1.890 0.610 4.438
C -0.029 0.159 -3.319
H 3.141 -0.928 -2.395
H 1.994 -2.480 -0.707
C -0.289 0.434 0.517
H 1.863 -0.374 -4.349
C -1.333 0.548 3.083
H -0.601 -0.353 -4.094
H -0.810 -1.166 -1.820
H -0.224 2.356 3.338
H -0.078 1.225 -3.560
C 2.118 -0.588 -2.287
C 1.400 -0.293 -3.373
C -1.162 -0.557 0.975
C 0.045 1.480 1.380
H -1.606 0.409 -1.858
C 0.314 0.386 -0.862
C -1.688 -0.508 2.258
H 2.347 0.034 -0.280
H -2.363 -1.266 2.623
O -1.570 1.558 5.140
H 0.714 2.258 1.036
N 1.308 -1.822 -0.363
C 1.589 -0.479 -0.885
H -1.426 -1.378 0.325
O -2.640 -0.291 4.786

Harmonic vibrations (cm^-1): 31, 49, 63, 83, 134, 156, 199, 226, 234, 280, 302, 314, 377, 419, 441, 476, 497, 525, 533, 610, 639, 682, 711, 722, 739, 768, 826, 836, 851, 866, 875, 894, 906, 944, 985, 989, 997, 998, 1029, 1035, 1066, 1090, 1120, 1126, 1135, 1180, 1201, 1205, 1218, 1244, 1264, 1310, 1321, 1336, 1354, 1363, 1375, 1387, 1392, 1413, 1433, 1453, 1482, 1497, 1534, 1583, 1647, 1651, 1654, 1704, 2978, 3015, 3020, 3048, 3069, 3099, 3146, 3170, 3180, 3213, 3234, 3234, 3502, 3592
Zero-point energy: 649 kJ/mol
Entropy at 298.15 K (vibrations below 60 cm^-1 counted as 60): 491.9 J/(mol K)
Rotational constants (GHz): 1.641, 0.235, 0.233

N[C@H]1CCC=C[C@H]1B(O)O, C6H12BNO2:

22
N[C@H]1CCC=C[C@H]1B(O)O
H -0.810 -1.067 2.595
H 1.944 -0.427 -3.191
B 0.876 0.252 -1.736
C 1.547 -0.517 0.597
H -1.319 -0.993 -0.411
C -0.540 0.817 0.425
C 0.912 -1.393 1.380
H -0.857 0.975 -2.055
O -0.158 0.524 -2.569
H -0.409 1.231 1.432
H -0.954 -2.419 1.502
C -1.282 -0.504 0.565
C -0.576 -1.398 1.579
O 2.016 -0.303 -2.243
H -0.902 2.656 -0.418
N -1.319 1.732 -0.425
H 1.442 1.492 -0.049
H -2.256 1.834 -0.055
C 0.850 0.574 -0.171
H 1.488 -2.147 1.901
H 2.619 -0.595 0.473
H -2.313 -0.324 0.877

Harmonic vibrations (cm^-1): 66, 96, 168, 224, 257, 287, 354, 373, 413, 445, 450, 506, 535, 605, 646, 685, 747, 792, 861, 903, 916, 950, 971, 990, 995, 1032, 1058, 1072, 1078, 1104, 1158, 1169, 1181, 1237, 1265, 1282, 1320, 1344, 1377, 1377, 1407, 1422, 1431, 1444, 1487, 1502, 1650, 1698, 2971, 2985, 3018, 3028, 3064, 3078, 3161, 3187, 3482, 3492, 3572, 3853
Zero-point energy: 498 kJ/mol
Entropy at 298.15 K (vibrations below 60 cm^-1 counted as 60): 396.8 J/(mol K)
Rotational constants (GHz): 1.763, 1.233, 0.868